**Interaction energies of c1cc[nH+]cc1 and OO, H···O, calculated (gas phase, molecules kept rigid in the shapes that they have in contact, zero with the same shapes far apart, ±0.1 kcal/mol)**

distance (Å): interaction energy (kcal/mol)
1.40: -8.1
1.60: -14.9
1.80: -16.3
2.00: -15.6
2.20: -14.1
2.50: -11.7
2.80: -9.6
3.30: -7.1
3.80: -5.5
4.80: -3.6
5.80: -2.5
7.80: -1.5